Enthalpies of isomers of C10H10BrClFN3O6S (calculated, isolated molecules, 298.15 K, from a machine-learned potential, ±1.4 kJ/mol):

{"isomer": "NC(=O)[C@](Cl)(CCCO)[C@@](F)(C#CBr)S(=O)(=O)c1onnc1O", "delta_h_relative_to_the_lowest_isomer_listed_kj_per_mol": 0.0}
{"isomer": "NC(=O)[C@](Cl)(CCCO)[C@](F)(C#CBr)S(=O)(=O)c1onnc1O", "delta_h_relative_to_the_lowest_isomer_listed_kj_per_mol": 0.1}